Reaction thermochemistry, computed (isolated molecules, 298.15 K, machine-learned potential, ±3 kJ/mol)

| reaction | ΔH (kJ/mol) |
| --- | --- |
| CSCC(=O)O + NCCO ⇌ CSCC(=O)OCCN + O | -15 |
| CCOC(=O)CSC + CN ⇌ CSCC(=O)OCCN + C | -21 |
| CS(=O)CC(=O)OCCN + O ⇌ CSCC(=O)OCCN + OO | 222 |
| CSCC(=O)OCC(N)Cl + Cl ⇌ CSCC(=O)OCCN + ClCl | 144 |
| NCCOC(=O)CSCCl + Cl ⇌ CSCC(=O)OCCN + ClCl | 113 |
| CCSC + NCCOC=O ⇌ CSCC(=O)OCCN + C | -38 |